## Bonds broken and formed, calculated (isolated molecules, 298.15 K, bond dissociation enthalpies in kJ/mol, ±2 kJ/mol)

CC(C)OC(=O)CO + F (hydrogen fluoride) -> O=C(F)CO + CC(C)O (2-propanol): ΔH 50 kJ/mol
  broken: C-O in CC(C)OC(=O)CO 432, F-H in F (hydrogen fluoride) 570
  formed: C-F in O=C(F)CO 508, O-H in CC(C)O (2-propanol) 444

NCOC(=O)C(O)F + ClCl (chlorine) -> NCl + O=C(OCCl)C(O)F: ΔH 28 kJ/mol
  broken: N-C in NCOC(=O)C(O)F 385, Cl-Cl in ClCl (chlorine) 242
  formed: N-Cl in NCl 256, C-Cl in O=C(OCCl)C(O)F 343